Relaxed molecules, computed positions (Å). Atoms in the order of the SMILES, hydrogens last

| atom | x (Å) | y (Å) | z (Å) |
| --- | --- | --- | --- |
| C1 | 2.498 | 0.733 | 3.161 |
| O2 | 1.902 | -0.059 | 2.124 |
| C3 | 0.755 | 0.423 | 1.652 |
| O4 | 0.251 | 1.458 | 2.001 |
| C5 | 0.145 | -0.514 | 0.635 |
| C6 | -0.821 | -1.480 | 1.321 |
| O7 | -0.641 | -2.107 | 2.331 |
| N8 | -1.962 | -1.523 | 0.541 |
| C9 | -1.968 | -0.640 | -0.527 |
| O10 | -2.836 | -0.568 | -1.358 |
| C11 | -0.691 | 0.202 | -0.427 |
| N12 | 0.015 | 0.441 | -1.665 |
| C13 | -0.580 | 1.517 | -2.448 |
| C14 | 0.187 | -0.756 | -2.477 |
| H15 | 2.744 | 1.721 | 2.781 |
| H16 | 3.394 | 0.197 | 3.453 |
| H17 | 1.812 | 0.828 | 3.998 |
| H18 | 0.938 | -1.113 | 0.187 |
| H19 | -2.736 | -2.132 | 0.754 |
| H20 | -0.996 | 1.165 | -0.013 |
| H21 | -0.650 | 2.413 | -1.832 |
| H22 | -1.576 | 1.267 | -2.826 |
| H23 | 0.073 | 1.735 | -3.292 |
| H24 | -0.759 | -1.124 | -2.893 |
| H25 | 0.862 | -0.529 | -3.298 |
| H26 | 0.639 | -1.553 | -1.886 |

Bonds of each atom but hydrogen, with their lengths:
C1: O2 1.435, H15 1.087, H16 1.084, H17 1.086
O2: C1 1.435, C3 1.331
C3: O2 1.331, O4 1.203, C5 1.511
O4: C3 1.203
C5: C3 1.511, C6 1.529, C11 1.530, H18 1.090
C6: C5 1.529, O7 1.202, N8 1.383
O7: C6 1.202
N8: C6 1.383, C9 1.386, H19 1.008
C9: N8 1.386, O10 1.204, C11 1.533
O10: C9 1.204
C11: C5 1.530, C9 1.533, N12 1.445, H20 1.092
N12: C11 1.445, C13 1.458, C14 1.457
C13: N12 1.458, H21 1.090, H22 1.094, H23 1.089
C14: N12 1.457, H24 1.097, H25 1.087, H26 1.090

Double bonds: C3=O4, C6=O7, C9=O10

SMILES: COC(=O)[C@H]1C(=O)NC(=O)[C@@H]1N(C)C

| atom | x (Å) | y (Å) | z (Å) |
| --- | --- | --- | --- |
| O1 | -1.372 | -1.364 | 2.332 |
| C2 | -1.213 | -0.197 | 1.531 |
| C3 | -0.953 | -0.623 | 0.101 |
| C4 | 0.253 | -1.572 | -0.012 |
| C5 | 1.549 | -0.991 | 0.463 |
| C6 | 2.036 | -0.956 | 1.741 |
| C7 | 3.292 | -0.296 | 1.847 |
| C8 | 3.745 | 0.159 | 0.642 |
| S9 | 2.644 | -0.214 | -0.617 |
| C10 | -0.811 | 0.600 | -0.783 |
| C11 | -0.695 | 0.403 | -2.312 |
| C12 | -1.562 | 1.667 | -2.494 |
| C13 | -2.055 | 1.482 | -1.043 |
| H14 | -1.607 | -1.091 | 3.220 |
| H15 | -2.118 | 0.417 | 1.564 |
| H16 | -0.374 | 0.406 | 1.893 |
| H17 | -1.827 | -1.188 | -0.239 |
| H18 | 0.044 | -2.465 | 0.575 |
| H19 | 0.346 | -1.886 | -1.053 |
| H20 | 1.504 | -1.397 | 2.571 |
| H21 | 3.835 | -0.171 | 2.770 |
| H22 | 4.661 | 0.681 | 0.428 |
| H23 | 0.016 | 1.224 | -0.433 |
| H24 | -1.232 | -0.494 | -2.624 |
| H25 | 0.301 | 0.394 | -2.751 |
| H26 | -0.943 | 2.557 | -2.590 |
| H27 | -2.305 | 1.663 | -3.288 |
| H28 | -2.193 | 2.373 | -0.432 |
| H29 | -2.966 | 0.882 | -1.009 |

Bonds of each atom but hydrogen, with their lengths:
O1: C2 1.424, H14 0.958
C2: O1 1.424, C3 1.515, H15 1.094, H16 1.095
C3: C2 1.515, C4 1.539, C10 1.516, H17 1.095
C4: C3 1.539, C5 1.498, H18 1.089, H19 1.091
C5: C4 1.498, C6 1.368, S9 1.723
C6: C5 1.368, C7 1.423, H20 1.080
C7: C6 1.423, C8 1.365, H21 1.078
C8: C7 1.365, S9 1.714, H22 1.076
S9: C5 1.723, C8 1.714
C10: C3 1.516, C11 1.546, C13 1.547, H23 1.094
C11: C10 1.546, C12 1.544, H24 1.091, H25 1.088
C12: C11 1.544, C13 1.544, H26 1.088, H27 1.087
C13: C10 1.547, C12 1.544, H28 1.089, H29 1.091

Aromatic bonds: C5:C6, C5:S9, C6:C7, C7:C8, C8:S9

SMILES: OC[C@H](Cc1cccs1)C1CCC1

| atom | x (Å) | y (Å) | z (Å) |
| --- | --- | --- | --- |
| C1 | 1.667 | -1.456 | 0.843 |
| C2 | 1.219 | -0.031 | 0.672 |
| O3 | 0.560 | 0.539 | 1.519 |
| C4 | 1.633 | 0.647 | -0.614 |
| C5 | 0.810 | 1.868 | -0.982 |
| C6 | -0.612 | 1.545 | -1.376 |
| C7 | -1.209 | 0.422 | -1.072 |
| C8 | -1.780 | -0.671 | -0.632 |
| C9 | -2.440 | -0.720 | 0.726 |
| O10 | -1.652 | -1.418 | 1.676 |
| H11 | 1.050 | -2.084 | 0.199 |
| H12 | 1.540 | -1.774 | 1.873 |
| H13 | 2.705 | -1.575 | 0.529 |
| H14 | 1.610 | -0.093 | -1.417 |
| H15 | 2.685 | 0.925 | -0.485 |
| H16 | 1.294 | 2.388 | -1.810 |
| H17 | 0.791 | 2.562 | -0.139 |
| H18 | -1.161 | 2.303 | -1.923 |
| H19 | -1.756 | -1.582 | -1.219 |
| H20 | -3.384 | -1.259 | 0.661 |
| H21 | -2.647 | 0.297 | 1.061 |
| H22 | -0.921 | -0.834 | 1.912 |

Bonds of each atom but hydrogen, with their lengths:
C1: C2 1.504, H11 1.091, H12 1.085, H13 1.091
C2: C1 1.504, O3 1.215, C4 1.512
O3: C2 1.215
C4: C2 1.512, C5 1.518, H14 1.092, H15 1.096
C5: C4 1.518, C6 1.511, H16 1.091, H17 1.092
C6: C5 1.511, C7 1.308, H18 1.084
C7: C6 1.308, C8 1.309
C8: C7 1.309, C9 1.511, H19 1.084
C9: C8 1.511, O10 1.418, H20 1.089, H21 1.091
O10: C9 1.418, H22 0.965

Double bonds: C2=O3, C6=C7, C7=C8

SMILES: CC(=O)CCC=C=CCO

| atom | x (Å) | y (Å) | z (Å) |
| --- | --- | --- | --- |
| C1 | 0.466 | -2.712 | -1.408 |
| C2 | 0.838 | -1.799 | -0.500 |
| C3 | 0.064 | -0.584 | -0.332 |
| C4 | 0.269 | 0.450 | 0.512 |
| C5 | 1.374 | 0.623 | 1.518 |
| F6 | 2.248 | -0.445 | 1.538 |
| C7 | -0.637 | 1.609 | 0.537 |
| O8 | -0.462 | 2.546 | 1.284 |
| C9 | -1.865 | 1.670 | -0.407 |
| F10 | -2.692 | 0.641 | -0.191 |
| F11 | -2.542 | 2.785 | -0.214 |
| F12 | -1.490 | 1.629 | -1.691 |
| H13 | -0.409 | -2.562 | -2.027 |
| H14 | 1.027 | -3.624 | -1.549 |
| H15 | 1.711 | -1.958 | 0.110 |
| H16 | -0.795 | -0.523 | -0.989 |
| H17 | 0.953 | 0.734 | 2.517 |
| H18 | 1.945 | 1.523 | 1.291 |

Bonds of each atom but hydrogen, with their lengths:
C1: C2 1.340, H13 1.082, H14 1.080
C2: C1 1.340, C3 1.450, H15 1.077
C3: C2 1.450, C4 1.350, H16 1.083
C4: C3 1.350, C5 1.504, C7 1.471
C5: C4 1.504, F6 1.380, H17 1.090, H18 1.090
F6: C5 1.380
C7: C4 1.471, O8 1.211, C9 1.550
O8: C7 1.211
C9: C7 1.550, F10 1.338, F11 1.319, F12 1.338
F10: C9 1.338
F11: C9 1.319
F12: C9 1.338

Double bonds: C1=C2, C3=C4, C7=O8

SMILES: C=C/C=C(\CF)C(=O)C(F)(F)F

| atom | x (Å) | y (Å) | z (Å) |
| --- | --- | --- | --- |
| N1 | -0.600 | 0.847 | 3.154 |
| C2 | -1.809 | 0.021 | 3.067 |
| C3 | -1.728 | -0.954 | 1.898 |
| C4 | -1.788 | -0.354 | 0.505 |
| O5 | -2.354 | -0.936 | -0.409 |
| N6 | -1.158 | 0.840 | 0.357 |
| C7 | -1.041 | 1.515 | -0.901 |
| O8 | 0.309 | 1.719 | -1.272 |
| C9 | 1.053 | 0.632 | -1.646 |
| C10 | 2.414 | 0.882 | -1.827 |
| C11 | 3.257 | -0.141 | -2.229 |
| C12 | 2.755 | -1.422 | -2.450 |
| C13 | 1.401 | -1.661 | -2.263 |
| C14 | 0.537 | -0.641 | -1.860 |
| H15 | 0.199 | 0.270 | 3.384 |
| H16 | -0.689 | 1.530 | 3.893 |
| H17 | -2.659 | 0.690 | 2.926 |
| H18 | -1.996 | -0.550 | 3.980 |
| H19 | -0.798 | -1.526 | 1.965 |
| H20 | -2.544 | -1.671 | 1.952 |
| H21 | -0.719 | 1.231 | 1.184 |
| H22 | -1.444 | 2.522 | -0.834 |
| H23 | -1.592 | 0.941 | -1.643 |
| H24 | 2.785 | 1.881 | -1.651 |
| H25 | 4.309 | 0.062 | -2.370 |
| H26 | 3.413 | -2.221 | -2.762 |
| H27 | 0.996 | -2.649 | -2.431 |
| H28 | -0.510 | -0.860 | -1.717 |

Bonds of each atom but hydrogen, with their lengths:
N1: C2 1.467, H15 1.012, H16 1.010
C2: N1 1.467, C3 1.524, H17 1.091, H18 1.093
C3: C2 1.524, C4 1.518, H19 1.094, H20 1.088
C4: C3 1.518, O5 1.222, N6 1.358
O5: C4 1.222
N6: C4 1.358, C7 1.432, H21 1.015
C7: N6 1.432, O8 1.415, H22 1.087, H23 1.088
O8: C7 1.415, C9 1.369
C9: O8 1.369, C10 1.396, C14 1.390
C10: C9 1.396, C11 1.385, H24 1.080
C11: C10 1.385, C12 1.393, H25 1.081
C12: C11 1.393, C13 1.388, H26 1.081
C13: C12 1.388, C14 1.396, H27 1.081
C14: C9 1.390, C13 1.396, H28 1.079

Double bond: C4=O5
Aromatic bonds: C9:C10, C9:C14, C10:C11, C11:C12, C12:C13, C13:C14

SMILES: NCCC(=O)NCOc1ccccc1

| atom | x (Å) | y (Å) | z (Å) |
| --- | --- | --- | --- |
| N1 | 1.786 | 1.711 | 0.953 |
| C2 | 0.856 | 1.320 | 0.166 |
| C3 | 0.016 | 2.396 | -0.482 |
| C4 | -1.108 | 2.848 | 0.442 |
| N5 | -0.674 | 3.417 | 1.594 |
| O6 | -2.283 | 2.723 | 0.150 |
| C7 | 0.506 | -0.090 | -0.108 |
| C8 | -0.799 | -0.451 | -0.456 |
| C9 | -1.140 | -1.778 | -0.660 |
| C10 | -0.178 | -2.785 | -0.549 |
| N11 | -0.528 | -4.120 | -0.710 |
| C12 | 1.134 | -2.428 | -0.219 |
| C13 | 1.463 | -1.103 | 0.002 |
| H14 | 2.248 | 0.915 | 1.390 |
| H15 | -0.434 | 2.065 | -1.411 |
| H16 | 0.668 | 3.248 | -0.672 |
| H17 | 0.290 | 3.296 | 1.857 |
| H18 | -1.358 | 3.612 | 2.301 |
| H19 | -1.566 | 0.308 | -0.546 |
| H20 | -2.161 | -2.039 | -0.909 |
| H21 | 0.230 | -4.733 | -0.957 |
| H22 | -1.347 | -4.283 | -1.269 |
| H23 | 1.893 | -3.195 | -0.143 |
| H24 | 2.490 | -0.850 | 0.236 |

Bonds of each atom but hydrogen, with their lengths:
N1: C2 1.280, H14 1.019
C2: N1 1.280, C3 1.511, C7 1.478
C3: C2 1.511, C4 1.524, H15 1.084, H16 1.090
C4: C3 1.524, N5 1.356, O6 1.217
N5: C4 1.356, H17 1.007, H18 1.003
O6: C4 1.217
C7: C2 1.478, C8 1.398, C13 1.398
C8: C7 1.398, C9 1.385, H19 1.083
C9: C8 1.385, C10 1.397, H20 1.083
C10: C9 1.397, N11 1.389, C12 1.399
N11: C10 1.389, H21 1.006, H22 1.005
C12: C10 1.399, C13 1.383, H23 1.082
C13: C7 1.398, C12 1.383, H24 1.083

Double bonds: N1=C2, C4=O6
Aromatic bonds: C7:C8, C7:C13, C8:C9, C9:C10, C10:C12, C12:C13

SMILES: N=C(CC(N)=O)c1ccc(N)cc1

| atom | x (Å) | y (Å) | z (Å) |
| --- | --- | --- | --- |
| C1 | -1.684 | 1.960 | -0.890 |
| O2 | -2.395 | 0.736 | -0.880 |
| C3 | -1.690 | -0.303 | -1.500 |
| N4 | -0.561 | -0.766 | -0.730 |
| C5 | 0.701 | -0.386 | -1.032 |
| O6 | 1.022 | 0.324 | -1.960 |
| N7 | 1.705 | -0.889 | -0.173 |
| S8 | 1.558 | -1.389 | 1.385 |
| C9 | 1.148 | 0.064 | 2.293 |
| O10 | 0.431 | -2.263 | 1.454 |
| O11 | 2.858 | -1.817 | 1.770 |
| H12 | -2.348 | 2.712 | -0.476 |
| H13 | -0.778 | 1.902 | -0.282 |
| H14 | -1.399 | 2.237 | -1.906 |
| H15 | -2.395 | -1.122 | -1.607 |
| H16 | -1.313 | 0.007 | -2.476 |
| H17 | -0.697 | -1.438 | 0.009 |
| H18 | 2.631 | -0.576 | -0.428 |
| H19 | 1.958 | 0.781 | 2.192 |
| H20 | 0.212 | 0.463 | 1.910 |
| H21 | 1.034 | -0.240 | 3.330 |

Bonds of each atom but hydrogen, with their lengths:
C1: O2 1.416, H12 1.085, H13 1.093, H14 1.091
O2: C1 1.416, C3 1.400
C3: O2 1.400, N4 1.443, H15 1.086, H16 1.091
N4: C3 1.443, C5 1.352, H17 1.008
C5: N4 1.352, O6 1.212, N7 1.414
O6: C5 1.212
N7: C5 1.414, S8 1.643, H18 1.010
S8: N7 1.643, C9 1.762, O10 1.428, O11 1.422
C9: S8 1.762, H19 1.086, H20 1.087, H21 1.087
O10: S8 1.428
O11: S8 1.422

Double bonds: C5=O6, S8=O10, S8=O11

SMILES: COCNC(=O)NS(C)(=O)=O

| atom | x (Å) | y (Å) | z (Å) |
| --- | --- | --- | --- |
| C1 | 3.632 | 0.736 | 0.501 |
| C2 | 2.717 | -0.185 | 0.215 |
| C3 | 1.236 | 0.048 | 0.255 |
| O4 | 0.984 | 1.359 | 0.732 |
| C5 | -0.332 | 1.816 | 0.429 |
| C6 | -0.489 | 2.135 | -1.024 |
| C7 | -1.266 | 1.456 | -1.870 |
| O8 | -2.015 | 0.389 | -1.482 |
| C9 | -2.799 | -0.169 | -2.524 |
| C10 | 0.538 | -0.984 | 1.079 |
| C11 | -0.577 | -1.728 | 0.864 |
| C12 | -0.773 | -2.514 | 2.045 |
| C13 | 0.240 | -2.180 | 2.882 |
| O14 | 1.050 | -1.252 | 2.313 |
| H15 | 3.343 | 1.733 | 0.795 |
| H16 | 4.686 | 0.499 | 0.449 |
| H17 | 3.013 | -1.187 | -0.069 |
| H18 | 0.838 | -0.052 | -0.764 |
| H19 | -0.458 | 2.713 | 1.032 |
| H20 | -1.074 | 1.080 | 0.744 |
| H21 | 0.085 | 2.955 | -1.431 |
| H22 | -1.340 | 1.724 | -2.918 |
| H23 | -3.340 | -1.005 | -2.094 |
| H24 | -3.510 | 0.562 | -2.910 |
| H25 | -2.166 | -0.526 | -3.338 |
| H26 | -1.185 | -1.696 | -0.022 |
| H27 | -1.555 | -3.225 | 2.244 |
| H28 | 0.515 | -2.500 | 3.870 |

Bonds of each atom but hydrogen, with their lengths:
C1: C2 1.329, H15 1.079, H16 1.082
C2: C1 1.329, C3 1.500, H17 1.083
C3: C2 1.500, O4 1.418, C10 1.494, H18 1.099
O4: C3 1.418, C5 1.426
C5: O4 1.426, C6 1.496, H19 1.088, H20 1.092
C6: C5 1.496, C7 1.334, H21 1.081
C7: C6 1.334, O8 1.360, H22 1.084
O8: C7 1.360, C9 1.418
C9: O8 1.418, H23 1.085, H24 1.090, H25 1.091
C10: C3 1.494, C11 1.358, O14 1.363
C11: C10 1.358, C12 1.432, H26 1.075
C12: C11 1.432, C13 1.356, H27 1.075
C13: C12 1.356, O14 1.357, H28 1.074
O14: C10 1.363, C13 1.357

Double bonds: C1=C2, C6=C7
Aromatic bonds: C10:C11, C10:O14, C11:C12, C12:C13, C13:O14

SMILES: C=C[C@H](OC/C=C\OC)c1ccco1